Geometry, computed (isolated molecules, Å, at the energy minimum):

N[C@@H](/C=N\O)CO[C@@H]1CCO[C@H](N)[C@@H]1Cl, C8H16ClN3O3

Rotational constants (GHz): 0.943, 0.304, 0.258

31
N[C@@H](/C=N\O)CO[C@@H]1CCO[C@H](N)[C@@H]1Cl C8H16ClN3O3
H 1.09 -3.30 -1.30
N -1.86 -1.56 -3.15
H 2.01 -0.38 -1.36
O 0.57 0.18 0.71
N -0.29 3.78 1.39
H 1.75 0.65 2.77
O -1.65 3.54 1.67
C -0.85 -1.79 -2.18
H -0.89 1.85 3.14
H 2.30 -2.61 -2.39
C -0.04 1.58 2.51
C 0.43 2.82 1.79
C -0.54 0.56 1.50
C 1.39 -2.39 -1.83
H -2.07 4.34 1.33
C -0.76 -0.62 -1.19
H 1.34 1.62 4.02
H -0.03 -1.76 0.43
C 0.33 -0.90 -0.16
H -1.64 -0.73 -3.68
H 1.49 2.93 1.58
O 0.41 -2.04 -2.78
C 1.63 -1.26 -0.84
H -1.13 -2.67 -1.59
Cl -0.44 0.91 -2.05
H -1.32 1.00 0.89
N 0.98 0.96 3.35
H 2.36 -1.56 -0.09
H -1.90 -2.34 -3.79
H -0.93 -0.32 2.04
H -1.74 -0.50 -0.72

N[C@@H](/C=N\O)CO[C@@H]1CCO[C@H](N)[C@H]1Cl, C8H16ClN3O3

Rotational constants (GHz): 0.800, 0.351, 0.301

31
N[C@@H](/C=N\O)CO[C@@H]1CCO[C@H](N)[C@H]1Cl C8H16ClN3O3
H -2.77 0.77 0.20
H 0.95 -2.61 0.97
C 1.78 -0.67 0.50
N -2.44 0.57 2.15
C 1.80 -2.18 0.41
H 0.54 -3.73 -2.91
H 1.83 -0.35 1.55
H -1.51 3.05 1.66
O -1.68 1.15 3.19
N 0.49 -2.72 -2.91
N -1.73 3.01 -0.41
H 2.71 -2.60 0.82
O 1.74 -2.59 -0.94
H 0.74 2.91 0.90
C -2.23 1.17 1.05
C -1.33 2.36 0.83
H -0.35 -0.45 0.42
H 1.29 -2.37 -3.43
H -1.38 2.46 -1.19
Cl -1.19 -0.22 -2.24
C 0.39 -0.70 -1.56
C 0.52 -0.13 -0.15
H 0.38 1.43 1.80
O 0.56 1.28 -0.27
H 2.66 -0.27 -0.01
H -1.99 0.67 3.96
H -1.29 3.92 -0.48
H 1.16 -0.26 -2.20
H -0.32 -2.66 -1.02
C 0.16 1.99 0.89
C 0.52 -2.22 -1.58

N[C@@H](/C=N\O)CO[C@H]1CCO[C@H](N)[C@H]1Cl, C8H16ClN3O3

Rotational constants (GHz): 0.925, 0.307, 0.265

31
N[C@@H](/C=N\O)CO[C@H]1CCO[C@H](N)[C@H]1Cl C8H16ClN3O3
H -0.22 2.70 -0.36
N -1.07 -1.23 -2.59
H 1.11 0.53 2.66
H 1.41 -1.58 -0.34
O 0.40 0.22 -0.60
H 1.99 2.13 0.22
Cl -2.46 0.86 0.08
H -0.28 -0.77 1.08
H 1.42 -0.86 -1.97
C 1.69 2.05 1.27
H -1.30 1.23 2.07
H -1.96 -1.68 -2.78
C 0.08 -3.24 -1.93
N 0.41 -4.22 -1.18
C 0.09 0.22 0.78
O 0.61 2.93 1.52
H -1.29 -0.28 -2.30
H 0.18 -3.43 -2.99
H -2.25 3.63 0.35
H -1.02 -2.02 -0.60
C -0.51 2.67 0.69
H 0.51 -4.70 0.62
C 0.81 -1.05 -1.09
H 2.51 2.40 1.89
H 2.14 -0.06 1.35
C 1.32 0.62 1.59
O 0.27 -3.88 0.18
C -0.39 -1.89 -1.49
N -1.45 3.73 0.95
C -1.00 1.26 1.03
H -1.77 3.68 1.91

N[C@@H](/C=N/O)c1cc(S)c2[nH]cnc2c1, C9H10N4OS

Rotational constants (GHz): 0.799, 0.322, 0.259

25
N[C@@H](/C=N/O)c1cc(S)c2[nH]cnc2c1 C9H10N4OS
H 2.33 1.26 3.46
C -0.50 -0.70 -2.60
C -1.30 -0.85 -1.34
H -3.12 -0.20 -0.68
H 0.83 -2.27 -4.73
N -0.13 -1.75 -3.22
C 1.00 0.75 1.88
H 1.68 -1.94 3.36
N 1.59 1.53 2.84
H -3.10 -0.60 -2.26
O 0.62 -1.41 -4.36
H -1.44 1.70 -0.31
C -0.71 1.07 0.20
C 0.99 2.77 2.74
H -1.41 -1.92 -1.16
C 0.06 1.57 1.24
H 0.55 -2.09 0.14
N 0.08 2.84 1.81
C 0.42 -1.06 0.47
H 1.28 3.58 3.39
C -0.53 -0.25 -0.18
S 2.43 -1.58 2.32
H -0.25 0.30 -2.96
C 1.20 -0.58 1.51
N -2.57 -0.15 -1.53

N[C@@H](/C=N\O)c1cc(S)c2[nH]cnc2c1, C9H10N4OS

Rotational constants (GHz): 0.798, 0.374, 0.278

25
N[C@@H](/C=N\O)c1cc(S)c2[nH]cnc2c1 C9H10N4OS
C -0.05 1.04 0.49
H -3.62 1.43 -1.76
H 1.75 0.02 2.02
N -3.09 0.60 -1.58
H 0.70 -2.19 2.32
C -1.94 0.52 -0.84
C -0.45 -1.27 -0.16
S -1.69 3.19 -0.17
C -1.59 -0.84 -0.84
N -2.53 -1.57 -1.56
H -4.26 -0.90 -2.57
C 2.74 -0.64 0.27
H 0.56 1.76 1.01
C -3.39 -0.68 -1.97
C -1.18 1.49 -0.19
C 0.31 -0.32 0.50
O 3.24 1.42 0.92
N 1.50 -2.09 1.71
H 3.94 2.04 0.69
N 3.54 0.33 0.08
C 1.58 -0.71 1.23
H -1.12 3.54 -1.34
H 2.32 -2.32 2.25
H -0.17 -2.31 -0.15
H 2.91 -1.51 -0.36

N[C@@H](/C=N/O)c1ccc(NC(=O)c2nccnn2)cc1, C12H12N6O2

Rotational constants (GHz): 1.078, 0.110, 0.107

32
N[C@@H](/C=N/O)c1ccc(NC(=O)c2nccnn2)cc1 C12H12N6O2
C -1.15 -1.73 0.13
N 1.46 -5.12 -0.78
C 0.39 -4.45 -0.59
H -0.36 -4.35 -1.37
C 0.01 4.20 -0.19
C 0.17 -3.80 0.74
N -1.07 -4.35 1.30
C 1.14 -1.48 0.81
C -1.23 -0.36 -0.07
N 0.82 5.25 -0.02
H -1.27 -3.89 2.19
H 2.34 -6.10 -2.09
H -0.95 -5.34 1.49
O 1.50 -5.64 -2.08
C 0.05 -2.31 0.57
N -1.24 4.23 -0.62
C 1.07 -0.10 0.62
H 2.07 -1.91 1.14
H 0.87 7.30 -0.22
H -2.01 -2.36 -0.05
N -1.79 5.40 -0.94
C 0.27 6.41 -0.34
H -2.16 0.08 -0.41
H 1.92 0.53 0.81
C 0.59 2.84 0.16
C -1.05 6.48 -0.80
C -0.13 0.46 0.18
H -1.20 2.14 -0.38
O 1.73 2.72 0.57
H -1.52 7.42 -1.06
H 1.06 -4.01 1.35
N -0.30 1.84 -0.04